Geometry, computed (gas phase, Å, at the energy minimum):

**CO[C@H](CC[C@H]1CCNC1)c1ccc(Cc2nnno2)nn1, C14H20N6O2**

Rotational constants (GHz): 0.810, 0.095, 0.092

42
CO[C@H](CC[C@H]1CCNC1)c1ccc(Cc2nnno2)nn1
H 3.2790 -0.6542 1.7873
H 2.3030 -0.6033 -3.8050
O 2.6154 3.1606 -4.8720
H -2.4305 0.8808 1.8868
C -3.4237 0.3376 3.7836
H -1.9876 -2.6531 1.7809
C 0.8039 0.9146 -3.4715
H -0.5390 -2.2844 -0.1852
C -1.9333 -1.3827 4.2287
H 2.0625 -1.4560 -1.4277
C -1.5110 -0.8661 2.8508
H -2.6273 -2.2206 4.1091
H -1.9542 0.3919 5.1898
C -0.8168 -1.4469 0.4599
H -1.6904 -0.9695 0.0116
C 2.4561 -0.0989 1.3474
H 0.5639 0.7287 -5.5948
C -1.1457 -1.9588 1.8592
C -2.7208 -0.0081 2.4455
N -0.1660 1.0570 -1.3899
O 1.4610 -1.0395 0.9957
C 0.5678 0.0273 -0.9821
H -3.3875 -0.5886 1.8045
N 3.1464 1.2584 -5.8092
H -3.5133 1.4086 3.9520
N -0.0523 1.5011 -2.6434
H -4.4297 -0.0810 3.7985
H -0.2958 -2.5276 2.2396
H -0.6450 -0.2140 3.0061
H 2.0708 0.6190 2.0765
C 1.4844 -0.6278 -1.8114
H -1.1005 -1.7201 4.8436
H 0.1526 2.3191 -4.9197
N -2.6428 -0.2779 4.8701
C 2.2187 1.9461 -5.2175
H 0.0348 0.4535 1.0164
C 0.3160 -0.4314 0.4354
C 1.6111 -0.1655 -3.0978
H 2.8201 0.4515 0.4753
N 3.9686 3.2170 -5.3177
C 0.8503 1.4872 -4.8680
N 4.2266 2.1157 -5.8414

**CO[C@H](CCCc1cnsc1)[C@](C)(c1ccnnn1)[C@H](S)N(C)C, C16H25N5OS2**

Rotational constants (GHz): 0.293, 0.171, 0.146

49
CO[C@H](CCCc1cnsc1)[C@](C)(c1ccnnn1)[C@H](S)N(C)C
C 0.2171 0.4057 3.4277
C 2.3263 -3.4674 -1.2687
H -1.2512 -1.3200 1.4893
N 1.1914 2.7028 -2.0774
H -0.4908 -3.2504 -0.7381
H 1.5257 2.4246 2.3086
C -1.2749 0.9307 0.0066
C 1.9918 -2.5694 -0.2178
C -0.0618 -0.9943 -2.6560
C -0.9160 1.2439 1.4987
C -0.7238 -0.4567 -0.4119
H -3.2187 1.8804 0.2285
H 1.1375 -0.0708 3.7609
H 2.3859 0.8961 2.0996
C -0.4864 -2.9165 0.3012
H 2.7179 -0.5427 0.2590
C -1.4689 2.9317 -1.5929
H 0.3161 -1.9996 -2.4621
H 1.2038 -3.8172 1.2919
H 1.0239 -2.1039 1.6205
H -3.2151 0.1565 0.5581
H -2.5249 3.0498 -1.4133
H 0.3607 -0.4121 -0.3472
N 0.3243 0.6959 2.0046
C -0.7093 1.9502 -0.9718
H 1.8910 -4.4508 -1.3935
N 0.5145 3.6460 -2.7010
C -1.2587 -1.6052 0.4355
C -0.7965 3.7598 -2.4653
H -0.6091 -0.2823 3.6066
N 3.2266 -3.0666 -2.1445
H -3.1180 0.7139 -1.1109
H -0.2878 3.5535 1.1723
H -1.2956 4.5509 -3.0069
H -1.0319 -3.6745 0.8657
C 1.5289 1.4758 1.7572
C -2.8033 0.9263 -0.0910
H -2.2967 -1.7786 0.1480
O -1.1150 -0.6472 -1.7708
H -1.7038 0.7540 2.0724
H 0.7669 -0.2876 -2.5840
H 1.6429 1.6743 0.6962
H 0.0589 1.3116 4.0273
S 3.7278 -1.5554 -1.7306
N 0.6011 1.8670 -1.2384
S -1.2405 3.0131 1.9410
C 0.9595 -2.8573 0.8332
C 2.7375 -1.4272 -0.3574
H -0.4792 -0.9609 -3.6591

**CO[C@H](CCCc1cnsc1)[C@@](C)(c1ccnnn1)[C@@H](S)N(C)C, C16H25N5OS2**

Rotational constants (GHz): 0.337, 0.141, 0.121

49
CO[C@H](CCCc1cnsc1)[C@@](C)(c1ccnnn1)[C@@H](S)N(C)C
H -0.3716 0.9235 0.8467
S -1.1081 3.6953 3.2085
N -0.2178 -3.4090 -2.3690
C -2.7826 1.0884 -0.5469
H 4.3254 0.6192 -1.1394
H -2.2278 0.6303 2.5027
N -0.3680 -4.4975 -1.6394
H 3.1405 0.2432 -3.2816
H 3.7866 -1.3921 -3.0886
C 1.5081 -0.8849 1.3082
H 2.3594 -1.5473 1.1645
N -2.7176 3.3671 3.3020
H -0.3271 -5.3432 0.2232
C -3.1474 3.0246 2.1032
H -3.4520 0.9732 -1.4006
C -0.9729 3.3812 1.5440
H -4.1950 2.7793 1.9839
H 2.0558 -1.1733 -3.3684
H -1.8628 -0.7269 -1.2215
H 3.7765 -0.2150 0.3103
H -0.9724 0.7279 -1.6237
C -0.6423 -0.0199 0.3672
N 0.1243 -2.2537 -1.8253
C 0.6904 -0.7588 0.0219
H 0.3190 -3.2034 1.3797
S 1.6932 1.7558 -0.6496
C -1.5438 0.2405 -0.8321
N 2.7105 -0.7350 -1.4342
H -3.4051 3.1432 -0.6715
C 2.9292 -0.7568 -2.8720
H 0.8964 -1.2832 2.1133
H -0.0406 3.4663 1.0076
C 0.3374 -2.1413 -0.5070
C -0.1778 -4.4201 -0.3190
H 2.1286 2.1298 -1.8578
C -2.5153 2.5931 -0.3597
H -1.7065 2.9035 -1.0230
H 1.8744 0.0938 1.6198
H -2.0132 -0.9868 3.2008
H -3.3188 0.6896 0.3171
O -1.3516 -0.8293 1.3010
H 0.8680 -0.0441 -1.9783
C 3.9328 -0.3308 -0.7560
C -2.1936 3.0008 1.0481
H -0.6186 0.0979 3.0177
C -1.5593 -0.2293 2.5667
C 1.4888 -0.0340 -1.0901
C 0.1802 -3.2483 0.3120
H 4.6839 -1.1035 -0.9156

**CO[C@H](CCNc1ccc(C(N)=O)cc1)Cc1cscn1, C15H19N3O2S**

Rotational constants (GHz): 0.451, 0.119, 0.100

40
CO[C@H](CCNc1ccc(C(N)=O)cc1)Cc1cscn1
H -1.3057 -2.7270 -2.4277
H -2.7208 -1.5225 -0.9624
H 3.6484 5.0922 1.4279
C 2.3680 2.9143 0.7161
H 0.0934 3.1626 3.1909
H 0.5648 -3.4400 -1.0778
H 2.1533 1.7361 -1.0583
C -0.1315 -2.7226 -0.6416
C -1.1050 -3.4393 0.2374
C -1.8579 -0.9698 -1.3383
H 3.9006 5.6463 3.0242
H 3.3676 3.2282 0.4465
C 0.5283 2.8530 2.2510
H -0.3821 -2.0439 -4.3882
C 2.4652 4.2450 2.8825
H 0.3262 0.2858 -1.3609
C -0.1613 1.9969 1.4057
C -1.4041 -0.0025 -0.2563
C -0.0906 -1.1210 -3.8808
O 2.0895 4.3702 4.0346
C 0.4092 1.5887 0.1916
H -0.9022 -0.3954 -3.9690
C -0.8106 -1.9877 -1.7903
H -3.5499 -5.5524 0.3680
S -2.4429 -4.3383 2.1891
H -1.1882 -0.5506 0.6699
H 0.7969 -0.7150 -4.3575
C -2.7674 -4.8410 0.5801
N -2.0110 -4.3066 -0.3339
C 1.6925 2.0591 -0.1336
H -0.6023 -2.7186 2.2527
O 0.2469 -1.3780 -2.5327
N -0.2549 0.7653 -0.6891
C 1.7933 3.3312 1.9215
H -1.1434 1.6489 1.6896
H -2.2020 -0.4065 -2.2075
H 0.4565 -2.0187 -0.0514
H -2.2292 0.6762 -0.0295
C -1.1977 -3.3284 1.5947
N 3.5600 4.9255 2.4127

**CO[C@](CCO)(c1nnco1)[C@H]1CC[C@](C)(SC)S1, C12H20N2O3S2**

Rotational constants (GHz): 0.536, 0.225, 0.196

39
CO[C@](CCO)(c1nnco1)[C@H]1CC[C@](C)(SC)S1
C 0.0076 -0.4649 -0.5530
H -4.5017 0.6153 -0.0253
H 2.7300 -3.9966 -0.1263
H 3.4330 -0.6428 -0.4212
C -1.1633 0.7214 -2.9351
H -2.9985 2.1624 -1.8074
C 1.4138 -0.0089 -0.9581
C -1.0416 0.6724 -0.5199
H -1.1204 1.4681 -3.7228
H -1.0038 2.7305 3.4767
C -3.5751 1.1175 -0.2971
H -2.6367 -0.6680 -1.0289
C -0.6790 1.6592 0.5604
C -2.4424 0.0974 -0.2760
O -3.8005 1.6860 -1.5748
H 2.1113 -0.1292 3.0016
C 2.4030 -0.9941 -0.3514
H 2.3350 -1.9501 -0.8721
C 2.4788 -0.0132 1.9833
O -1.3134 1.5912 1.7593
N 0.2235 2.5802 0.5290
H -0.3708 -0.0076 -3.1025
H 1.5919 0.9990 -0.5877
C 2.1680 -3.9800 0.8039
H 2.3476 -4.9079 1.3418
O -0.9772 1.4403 -1.7224
S 2.7104 -2.6592 1.8964
C -0.6938 2.5626 2.4621
H 1.5064 0.0275 -2.0430
S 0.1794 -1.2793 1.0785
H -0.3596 -1.2221 -1.2475
C 2.0144 -1.1781 1.1136
H 2.1063 0.9312 1.5897
H -2.1341 0.2281 -2.9698
H 1.1025 -3.8822 0.6044
H -3.3982 1.8990 0.4455
H -2.4371 -0.4051 0.6934
N 0.2152 3.1803 1.7964
H 3.5690 0.0196 2.0058